**Conformers, calculated (gas phase, atoms numbered as in the SMILES, hydrogens last, from a machine-learned potential, ±0.1 kcal/mol)**

C=C[C@@H](OC/C=C/OC)C(=O)OC

{"conformer": "1", "shape": "C1-C2-C3-O4 -1°; C2-C3-O4-C5 -155°; C3-O4-C5-C6 -64°; O4-C5-C6-C7 113°; C6-C7-O8-C9 2°", "delta_e_kcal_per_mol": 0.00}
{"conformer": "2", "shape": "C1-C2-C3-O4 0°; C2-C3-O4-C5 -165°; C3-O4-C5-C6 -172°; O4-C5-C6-C7 -113°; C6-C7-O8-C9 -2°", "delta_e_kcal_per_mol": 0.62}
{"conformer": "3", "shape": "C1-C2-C3-O4 -3°; C2-C3-O4-C5 -169°; C3-O4-C5-C6 175°; O4-C5-C6-C7 111°; C6-C7-O8-C9 1°", "delta_e_kcal_per_mol": 0.64}
{"conformer": "4", "shape": "C1-C2-C3-O4 134°; C2-C3-O4-C5 -174°; C3-O4-C5-C6 68°; O4-C5-C6-C7 -116°; C6-C7-O8-C9 -1°", "delta_e_kcal_per_mol": 0.69}
{"conformer": "5", "shape": "C1-C2-C3-O4 1°; C2-C3-O4-C5 -160°; C3-O4-C5-C6 80°; O4-C5-C6-C7 10°; C6-C7-O8-C9 -1°", "delta_e_kcal_per_mol": 1.74}

C=C[C@@H](OC/C=C\OC)C(=O)OC

{"conformer": "1", "shape": "C1-C2-C3-O4 0°; C2-C3-O4-C5 -173°; C3-O4-C5-C6 59°; O4-C5-C6-C7 -99°; C6-C7-O8-C9 155°", "delta_e_kcal_per_mol": 0.00}
{"conformer": "2", "shape": "C1-C2-C3-O4 -2°; C2-C3-O4-C5 -167°; C3-O4-C5-C6 -179°; O4-C5-C6-C7 -131°; C6-C7-O8-C9 163°", "delta_e_kcal_per_mol": 1.50}
{"conformer": "3", "shape": "C1-C2-C3-O4 132°; C2-C3-O4-C5 -172°; C3-O4-C5-C6 -177°; O4-C5-C6-C7 -123°; C6-C7-O8-C9 163°", "delta_e_kcal_per_mol": 2.21}
{"conformer": "4", "shape": "C1-C2-C3-O4 134°; C2-C3-O4-C5 -176°; C3-O4-C5-C6 177°; O4-C5-C6-C7 132°; C6-C7-O8-C9 -162°", "delta_e_kcal_per_mol": 2.47}

C=C[C@@H](OC/C=C/OC)C(N)=O

{"conformer": "1", "shape": "C1-C2-C3-O4 -4°; C2-C3-O4-C5 -87°; C3-O4-C5-C6 -72°; O4-C5-C6-C7 117°; C6-C7-O8-C9 1°", "delta_e_kcal_per_mol": 0.00}
{"conformer": "2", "shape": "C1-C2-C3-O4 4°; C2-C3-O4-C5 -157°; C3-O4-C5-C6 -176°; O4-C5-C6-C7 117°; C6-C7-O8-C9 1°", "delta_e_kcal_per_mol": 0.36}
{"conformer": "3", "shape": "C1-C2-C3-O4 136°; C2-C3-O4-C5 -161°; C3-O4-C5-C6 -177°; O4-C5-C6-C7 117°; C6-C7-O8-C9 1°", "delta_e_kcal_per_mol": 1.68}
{"conformer": "4", "shape": "C1-C2-C3-O4 -135°; C2-C3-O4-C5 -147°; C3-O4-C5-C6 -62°; O4-C5-C6-C7 -107°; C6-C7-O8-C9 -1°", "delta_e_kcal_per_mol": 2.06}
{"conformer": "5", "shape": "C1-C2-C3-O4 125°; C2-C3-O4-C5 -76°; C3-O4-C5-C6 175°; O4-C5-C6-C7 -9°; C6-C7-O8-C9 1°", "delta_e_kcal_per_mol": 2.77}